Heats of reaction, computed (isolated molecules, 298.15 K, from a machine-learned potential, ±2 kJ/mol)

{"reaction": "CC#CC1COO1 + chlorine, ClCl ⇌ CC#CC1(Cl)COO1 + hydrogen chloride, Cl", "type": "chlorination of a saturated carbon", "delta_h_kj_per_mol": -126, "gibbs_energy_of_reaction_kj_per_mol": -123, "log10_k": 21.6}
{"reaction": "CC#CC1COO1 + methane, C ⇌ propyne, C#CC + CC1COO1", "type": "exchange of groups with methane", "delta_h_kj_per_mol": 9, "gibbs_energy_of_reaction_kj_per_mol": 8, "log10_k": -1.4}
{"reaction": "CC(=O)C1COO1 + methane, C ⇌ ethane, CC + O=CC1COO1", "type": "exchange of groups with methane", "delta_h_kj_per_mol": 48, "gibbs_energy_of_reaction_kj_per_mol": 44, "log10_k": -7.7}
{"reaction": "CC(=O)C1COO1 + water, O ⇌ CC(O)(O)C1COO1", "type": "hydration of the carbonyl group", "delta_h_kj_per_mol": -37, "gibbs_energy_of_reaction_kj_per_mol": 13, "log10_k": -2.2}
{"reaction": "CC(=O)CC1COO1 + chlorine, ClCl ⇌ CC(=O)CC1OOC1Cl + hydrogen chloride, Cl", "type": "chlorination of a saturated carbon", "delta_h_kj_per_mol": -138, "gibbs_energy_of_reaction_kj_per_mol": -134, "log10_k": 23.5}
{"reaction": "CC(=O)CC1COO1 + methane, C ⇌ acetaldehyde, CC=O + CCC1COO1", "type": "exchange of groups with methane", "delta_h_kj_per_mol": 40, "gibbs_energy_of_reaction_kj_per_mol": 32, "log10_k": -5.6}